Computed positions (Å), displacements from the relaxed shape (Å), forces (eV/Å, ±0.009) and work on the way back, half of force times distance (eV), distorted molecules. Atoms in the order of the SMILES, hydrogens last

CC(C)/C=C(\O)CN:

atom x y z dx dy dz Fx Fy Fz work
C1 1.70 0.72 -1.94 0.01 0.03 -0.03 1.07 -4.93 1.23 0.09
C2 1.41 0.33 -0.48 0.03 -0.06 -0.04 0.28 2.94 2.24 0.13
C3 2.05 1.43 0.60 0.00 0.01 0.13 1.92 -2.16 -10.64 0.70
C4 -0.04 0.38 -0.23 0.06 0.02 -0.02 -3.52 -1.82 1.45 0.14
C5 -0.78 -0.68 0.27 0.01 0.03 0.08 1.28 -0.70 -1.47 0.06
O6 -0.21 -1.95 0.44 -0.01 -0.04 0.01 -1.71 -0.14 0.95 -0.02
C7 -2.29 -0.77 0.39 -0.01 -0.05 0.02 0.69 -1.01 -0.93 -0.01
N8 -2.63 -1.59 1.53 -0.03 -0.10 -0.05 9.34 3.80 2.81 0.40
H9 2.78 0.59 -2.15 0.01 -0.12 -0.07 -0.34 0.93 0.01 0.06
H10 1.24 1.62 -2.12 -0.05 -0.05 0.06 -0.65 1.98 -0.98 0.06
H11 1.26 -0.17 -2.47 0.02 -0.12 0.09 0.03 1.42 -0.16 0.09
H12 1.79 -0.61 -0.13 0.01 -0.01 0.07 0.19 -0.69 -0.48 0.01
H13 1.65 2.31 0.33 0.00 -0.10 0.06 -0.92 3.05 -0.55 0.17
H14 3.08 1.30 0.32 -0.05 -0.15 0.03 0.73 0.82 0.12 0.08
H15 1.96 1.19 1.48 0.08 0.01 -0.04 -1.56 -2.61 9.21 0.26
H16 -0.70 1.28 -0.30 -0.05 0.01 0.09 1.16 -0.38 -0.29 0.04
H17 -0.93 -2.50 0.91 -0.09 -0.09 -0.05 1.61 1.41 -0.94 0.11
H18 -2.64 0.21 0.50 0.02 -0.09 0.13 -0.94 1.73 -0.15 0.10
H19 -2.75 -1.26 -0.50 -0.02 -0.01 -0.03 0.56 0.51 0.39 0.01
H20 -3.49 -1.77 1.61 0.09 -0.02 0.01 -8.52 -1.76 0.45 0.36
H21 -2.39 -0.92 2.41 0.03 0.02 0.00 -0.69 -2.40 -2.28 0.03

Sum of the work: 2.89 eV. Energy above the relaxed shape: 2.75 eV

COC/C=C/CN:

atom x y z dx dy dz Fx Fy Fz work
C1 2.17 1.05 -1.13 0.11 -0.09 0.03 -5.41 4.85 -5.06 0.59
O2 1.60 0.15 -2.13 -0.01 0.02 -0.10 0.57 0.26 3.44 0.17
C3 1.04 -0.91 -1.30 0.01 0.05 0.03 0.57 -1.98 -3.37 0.10
C4 -0.26 -0.66 -0.70 0.03 -0.05 0.01 -3.34 2.01 -0.35 0.10
C5 -0.67 -0.67 0.61 -0.13 0.04 0.02 6.10 -1.95 -0.55 0.44
C6 -1.84 -0.32 1.32 0.02 0.07 0.10 -3.49 1.38 -3.47 0.16
N7 -1.62 0.67 2.32 0.04 0.05 0.05 -1.02 -0.21 0.51 0.01
H8 2.89 0.79 -0.52 0.08 0.03 -0.05 3.53 -2.39 2.92 -0.03
H9 2.52 1.91 -1.75 0.01 -0.01 0.03 0.25 -0.70 0.43 -0.01
H10 1.32 1.58 -0.59 0.08 0.01 -0.01 1.00 -1.12 -0.14 -0.04
H11 1.82 -1.33 -0.69 0.10 -0.01 -0.13 0.30 0.00 0.84 0.04
H12 0.90 -1.66 -2.13 -0.01 0.08 -0.05 -0.17 0.06 1.01 0.02
H13 -0.99 -0.30 -1.55 0.07 -0.04 -0.16 0.98 -0.56 1.85 0.10
H14 0.21 -1.05 1.31 -0.03 -0.01 0.04 -1.68 0.85 -1.19 0.00
H15 -2.33 -1.15 1.70 -0.07 0.13 0.00 -0.57 -1.82 1.25 0.10
H16 -2.64 -0.05 0.43 -0.08 0.04 -0.01 1.38 0.08 1.88 0.06
H17 -2.54 0.82 2.76 -0.01 0.03 0.00 0.65 0.16 0.04 0.00
H18 -1.43 1.50 1.80 -0.05 0.01 -0.05 0.35 1.09 -0.04 0.00

Sum of the work: 1.83 eV. Energy above the relaxed shape: 1.85 eV

CC/C=C(\C(F)F)C1CC1:

atom x y z dx dy dz Fx Fy Fz work
C1 -0.93 -2.19 2.18 0.15 -0.17 0.02 -0.11 26.33 -8.59 2.33
C2 0.07 -1.82 1.07 0.03 0.01 -0.07 1.90 1.76 5.02 0.14
C3 0.10 -0.34 0.66 -0.05 0.06 -0.05 1.22 -8.35 8.12 0.48
C4 -0.12 0.18 -0.38 0.02 0.03 0.10 -3.76 4.97 -14.77 0.70
C5 -0.70 -0.67 -1.56 -0.01 0.00 0.04 -0.48 -0.38 1.45 -0.03
F6 -1.83 -0.07 -2.06 -0.01 0.02 0.03 0.46 0.00 -0.02 0.00
F7 0.18 -0.83 -2.54 -0.02 -0.12 0.10 0.89 0.67 -1.16 0.11
C8 0.04 1.66 -0.85 0.02 0.07 -0.07 -0.63 -0.51 0.60 0.05
C9 1.37 2.26 -1.50 0.11 0.19 -0.01 -1.15 -3.91 1.28 0.44
C10 1.03 2.43 -0.08 0.00 -0.01 -0.03 -0.82 2.78 -0.29 0.01
H11 -1.05 -2.93 2.47 0.06 0.11 -0.05 -2.67 -21.76 8.02 1.48
H12 -1.98 -1.78 1.73 0.07 -0.01 0.01 1.94 -1.37 0.91 -0.08
H13 -0.86 -1.36 2.99 0.07 0.00 -0.03 0.29 -1.76 -0.79 -0.02
H14 1.07 -2.09 1.53 0.08 0.03 -0.06 -0.79 0.70 -0.84 0.00
H15 -0.05 -2.48 0.35 0.07 0.02 0.06 -0.59 -2.85 -4.08 0.17
H16 0.48 0.25 1.33 -0.03 -0.03 -0.15 1.97 2.92 4.28 0.39
H17 -0.97 -1.71 -1.34 -0.03 -0.02 0.00 -0.34 0.52 0.65 0.00
H18 -0.93 2.15 -1.24 -0.04 0.06 -0.17 1.65 -0.81 0.97 0.14
H19 1.10 2.93 -2.26 -0.05 0.10 -0.02 0.37 0.93 -0.72 -0.04
H20 2.00 1.40 -1.63 -0.02 0.07 0.07 0.53 0.50 -0.91 0.02
H21 0.76 3.47 0.08 0.01 0.02 -0.10 -0.03 -0.11 0.78 0.04
H22 1.64 1.99 0.69 -0.01 0.03 0.01 0.14 -0.26 0.10 0.00

Sum of the work: 6.33 eV. Energy above the relaxed shape: 5.46 eV

N#CC=N:

atom x y z dx dy dz Fx Fy Fz work
N1 1.44 0.56 -1.53 0.00 0.00 0.00 -0.01 -0.01 0.01 0.00
C2 0.61 0.43 -0.73 0.00 0.00 0.00 -0.06 0.06 0.03 0.00
C3 -0.42 0.26 0.27 0.00 0.00 0.00 0.36 -0.16 -0.27 0.00
N4 -0.62 -0.83 0.91 0.00 0.00 0.00 2.59 -3.14 -0.96 0.00
H5 -1.05 1.12 0.47 0.00 0.00 0.00 -0.05 -0.03 0.06 0.00
H6 0.18 -1.69 0.56 0.13 -0.15 -0.06 -2.84 3.28 1.13 0.46

Sum of the work: 0.46 eV. Energy above the relaxed shape: 0.57 eV

Cc1ccc([C@H]2C[C@@H]2c2ccco2)cc1:

atom x y z dx dy dz Fx Fy Fz work
C1 -2.88 -1.12 3.97 0.00 0.00 0.00 0.01 0.02 0.02 0.00
C2 -1.92 -0.95 2.83 0.00 0.00 0.00 -0.03 -0.01 -0.01 0.00
C3 -0.60 -0.58 3.05 0.00 0.00 0.00 0.01 0.00 -0.01 0.00
C4 0.29 -0.43 1.99 0.00 0.00 0.00 -0.01 0.01 -0.01 0.00
C5 -0.12 -0.65 0.67 0.00 0.00 0.00 0.03 0.00 -0.01 0.00
C6 0.85 -0.47 -0.44 0.00 0.00 0.00 -0.01 -0.03 0.03 0.00
C7 0.74 -1.26 -1.71 0.00 0.00 0.00 -0.01 0.00 0.03 0.00
C8 0.41 0.21 -1.72 0.00 0.00 0.00 0.07 0.00 -0.03 0.00
C9 1.30 1.16 -2.38 0.00 0.00 0.00 0.96 0.16 -0.23 0.00
C10 1.09 2.36 -3.00 0.00 0.00 0.00 0.70 0.10 -0.16 0.00
C11 2.37 2.82 -3.44 0.00 0.00 0.00 2.60 -1.51 0.44 0.00
C12 3.39 1.86 -3.07 0.13 -0.02 -0.01 -12.40 1.96 0.79 0.83
O13 2.63 0.85 -2.41 0.00 0.00 0.00 1.33 -0.02 -0.19 0.00
C14 -1.44 -1.03 0.45 0.00 0.00 0.00 -0.04 0.00 0.01 0.00
C15 -2.33 -1.17 1.51 0.00 0.00 0.00 0.05 0.01 0.01 0.00
H16 -2.58 -0.53 4.83 0.00 0.00 0.00 0.00 -0.01 -0.01 0.00
H17 -3.89 -0.82 3.69 0.00 0.00 0.00 -0.01 0.00 0.00 0.00
H18 -2.92 -2.17 4.29 0.00 0.00 0.00 0.01 -0.01 0.00 0.00
H19 -0.25 -0.40 4.06 0.00 0.00 0.00 0.00 0.00 0.01 0.00
H20 1.31 -0.14 2.18 0.00 0.00 0.00 0.00 0.00 0.00 0.00
H21 1.86 -0.24 -0.13 0.00 0.00 0.00 0.00 0.00 -0.02 0.00
H22 -0.09 -1.95 -1.80 0.00 0.00 0.00 0.00 0.01 0.01 0.00
H23 1.66 -1.55 -2.19 0.00 0.00 0.00 0.02 0.00 -0.01 0.00
H24 -0.63 0.48 -1.77 0.00 0.00 0.00 0.00 0.01 -0.01 0.00
H25 0.13 2.84 -3.12 0.00 0.00 0.00 0.05 0.05 -0.04 0.00
H26 2.59 3.73 -3.97 0.00 0.00 0.00 -0.14 0.11 -0.04 0.00
H27 4.32 1.77 -3.16 0.00 0.00 0.00 6.83 -0.86 -0.55 0.00
H28 -1.80 -1.20 -0.55 0.00 0.00 0.00 0.01 0.00 0.00 0.00
H29 -3.36 -1.45 1.32 0.00 0.00 0.00 -0.02 -0.01 -0.01 0.00

Sum of the work: 0.83 eV. Energy above the relaxed shape: 0.77 eV

C=C/C=C/C=C/[N+](=O)[O-]:

atom x y z dx dy dz Fx Fy Fz work
C1 -0.24 -3.23 -1.43 0.10 0.11 0.04 -1.01 -9.04 0.63 0.54
C2 -0.18 -2.01 -1.51 0.05 0.00 0.02 0.82 7.68 1.66 -0.04
C3 -0.10 -1.14 -0.26 0.01 0.03 0.10 -0.34 -5.37 -4.61 0.31
C4 -0.10 0.09 -0.44 -0.10 -0.09 -0.03 1.83 8.58 0.62 0.49
C5 0.12 1.04 0.93 0.01 0.06 0.15 -0.94 0.31 -8.99 0.67
C6 0.25 2.36 0.73 0.02 0.04 -0.01 -0.02 -2.52 1.77 0.06
N7 0.39 3.05 2.01 0.05 -0.04 0.05 -0.49 0.93 -7.57 0.22
O8 0.44 4.21 1.75 0.00 -0.09 -0.07 0.50 3.93 1.79 0.24
O9 0.33 2.45 2.97 0.00 -0.05 -0.06 0.10 -2.16 6.46 0.14
H10 -0.21 -3.84 -0.53 0.13 0.01 -0.01 0.00 0.54 0.32 0.00
H11 -0.47 -3.88 -2.26 -0.05 0.06 0.10 0.39 0.03 -0.69 0.04
H12 -0.14 -1.55 -2.47 0.09 -0.04 0.03 -0.27 0.70 -0.44 0.03
H13 -0.11 -1.65 0.61 0.00 0.01 0.01 -0.03 -1.39 3.00 -0.01
H14 0.05 0.49 -1.54 0.05 -0.19 -0.17 -0.64 -0.31 2.69 0.22
H15 0.04 0.43 1.72 -0.07 -0.07 -0.02 0.03 -1.25 3.28 -0.01
H16 0.24 3.02 -0.13 -0.01 0.08 0.01 0.06 -0.65 0.09 0.03

Sum of the work: 2.92 eV. Energy above the relaxed shape: 2.95 eV